## Proton affinities (calculated, gas phase, 298.15 K, from a machine-learned potential, ±2 kJ/mol)

### CCc1c[nH]c(C(C)C)n1

ion formed	atom	proton affinity (kJ/mol)
CCc1c[nH]c(C(C)C)[nH+]1	N	991.3

### C[Si](C)(C)C1CCC2C1CN2C(=O)O

ion formed	atom	proton affinity (kJ/mol)
C[Si](C)(C)C1CCC2C1CN2C(O)=[OH+]	O	893.4